**Electron affinities of radicals, calculated (gas phase, 298.15 K, from a machine-learned potential, ±0.02 eV)**

{"radical": "COC(=O)n1c(CC(=O)c2ccccc2)ccc1N[NH]", "anion": "COC(=O)n1c(CC(=O)c2ccccc2)ccc1N[NH-]", "electron_affinity_ev": 0.840}
{"radical": "COC(=O)n1c(CC(=O)c2ccccc2)ccc1[N]N", "anion": "COC(=O)n1c(CC(=O)c2ccccc2)ccc1[N-]N", "electron_affinity_ev": 1.377}
{"radical": "CCOC(=O)[C](O)SC", "anion": "CCOC(=O)[C-](O)SC", "electron_affinity_ev": 1.544}
{"radical": "[NH]c1ccc(CC[N+](=O)[O-])cc1", "anion": "[NH-]c1ccc(CC[N+](=O)[O-])cc1", "electron_affinity_ev": 2.009}
{"radical": "COC(=O)n1c([CH]C(=O)c2ccccc2)ccc1NN", "anion": "COC(=O)n1c([CH-]C(=O)c2ccccc2)ccc1NN", "electron_affinity_ev": 2.029}
{"radical": "[O]C(=Cc1ccco1)CF", "anion": "[O-]C(=Cc1ccco1)CF", "electron_affinity_ev": 2.122}
{"radical": "CS[C](O)C(=O)OCBr", "anion": "CS[C-](O)C(=O)OCBr", "electron_affinity_ev": 2.149}
{"radical": "CC(C)CN(C)C(=O)[CH]C(F)(F)F", "anion": "CC(C)CN(C)C(=O)[CH-]C(F)(F)F", "electron_affinity_ev": 2.479}
{"radical": "[CH2]C(=O)NC=NC(=O)Cc1cccs1", "anion": "[CH2-]C(=O)NC=NC(=O)Cc1cccs1", "electron_affinity_ev": 2.750}
{"radical": "CC(=O)[N]C=NC(=O)Cc1cccs1", "anion": "CC(=O)[N-]C=NC(=O)Cc1cccs1", "electron_affinity_ev": 3.844}